**Electron affinities of radicals, computed (gas phase, 298.15 K, ±0.6 kcal/mol)**

{"radical": "COC(=O)[C]1CCN(F)C(=O)C1", "anion": "COC(=O)[C-]1CCN(F)C(=O)C1", "electron_affinity_kcal_per_mol": 48.6}
{"radical": "COC(=O)C1[CH]C(=O)N(F)CC1", "anion": "COC(=O)C1[CH-]C(=O)N(F)CC1", "electron_affinity_kcal_per_mol": 50.0}
{"radical": "[NH]C(=O)c1cnc(Br)o1", "anion": "[NH-]C(=O)c1cnc(Br)o1", "electron_affinity_kcal_per_mol": 80.0}
{"radical": "CCc1ccc2c(c1)[N]C(C(F)(F)F)=N2", "anion": "CCc1ccc2nc(C(F)(F)F)[n-]c2c1", "electron_affinity_kcal_per_mol": 83.0}
{"radical": "[CH2]C(=O)OC(C)(C)Cc1ccccc1", "anion": "[CH2-]C(=O)OC(C)(C)Cc1ccccc1", "electron_affinity_kcal_per_mol": 44.7}
{"radical": "N#C[C]1CCC(SCC=O)C1S(N)(=O)=O", "anion": "N#C[C-]1CCC(SCC=O)C1S(N)(=O)=O", "electron_affinity_kcal_per_mol": 56.0}
{"radical": "N#CC1CCC(S[CH]C=O)C1S(N)(=O)=O", "anion": "N#CC1CCC(S[CH-]C=O)C1S(N)(=O)=O", "electron_affinity_kcal_per_mol": 68.5}
{"radical": "N#CC1CCC(SCC=O)[C]1S(N)(=O)=O", "anion": "N#CC1CCC(SCC=O)[C-]1S(N)(=O)=O", "electron_affinity_kcal_per_mol": 65.1}
{"radical": "N#CC1CCC(SCC=O)C1S([NH])(=O)=O", "anion": "N#CC1CCC(SCC=O)C1S([NH-])(=O)=O", "electron_affinity_kcal_per_mol": 94.6}
{"radical": "c1nc2c(o1)CCCC[N]2", "anion": "c1nc2c(o1)CCCC[N-]2", "electron_affinity_kcal_per_mol": 31.2}
{"radical": "C=CCC([O])C=COC", "anion": "C=CCC([O-])C=COC", "electron_affinity_kcal_per_mol": 50.7}